Calculated geometry (gas phase, Å, at the energy minimum):

COCCOc1c(N)ncnc1CNC(=O)NC1(N)CCC1, C13H22N6O3

44
COCCOc1c(N)ncnc1CNC(=O)NC1(N)CCC1 C13H22N6O3
C 1.933 2.065 4.058
H -4.433 0.490 0.258
C -0.781 1.554 -2.081
C 1.572 3.347 3.271
N -0.388 2.484 -1.040
H -1.922 -3.370 -2.208
H 0.979 -5.239 -0.560
H 2.998 2.014 4.265
H 3.224 3.553 1.091
H -0.736 -4.896 -0.246
H 0.108 1.088 -2.491
C 0.010 -5.053 -1.031
H -0.251 -2.561 -0.394
C -2.720 -1.654 -1.452
N 3.053 2.625 1.458
H -3.420 -3.537 -1.339
O 0.074 -3.942 -1.898
H 0.517 0.920 2.828
H 1.372 1.874 4.968
C 1.556 1.242 2.806
H -1.182 2.949 -0.624
C 0.522 -1.616 -2.168
C 0.542 2.036 -0.122
O 1.235 1.042 -0.306
H 0.243 3.717 0.995
H 0.908 -0.740 -1.643
H -0.268 -5.916 -1.628
N -2.745 1.002 -0.787
N 0.651 2.798 1.002
H 2.228 4.210 3.364
C -1.694 -0.806 -1.925
C 1.705 2.532 1.972
H -1.259 2.124 -2.878
C -1.762 0.524 -1.580
O -0.747 -1.321 -2.773
C -3.643 0.117 -0.381
H 0.538 3.641 3.444
H 3.151 1.967 0.693
C 0.458 -2.771 -1.205
N -3.695 -1.182 -0.671
H 1.449 -2.903 -0.754
H 1.172 -1.867 -3.003
N -2.749 -2.956 -1.806
H 2.198 0.415 2.519

Rotational constants (GHz): 0.415, 0.159, 0.140

COCCOc1cccc(C(C)=O)c1C(C)=O, C13H16O4

33
COCCOc1cccc(C(C)=O)c1C(C)=O C13H16O4
H -0.546 1.956 -2.213
H 1.916 -2.417 -2.425
H -0.479 2.195 0.122
H -1.888 3.133 -2.230
C -2.016 1.441 1.426
H -1.635 -2.338 0.085
H -3.101 1.371 1.455
C 0.447 -0.599 0.351
C 1.846 -0.721 0.370
C -0.194 -0.052 1.465
H -2.095 1.521 -2.956
C 2.193 -2.618 -1.393
O 0.160 -0.623 -1.971
H 2.480 0.540 3.454
H 0.007 0.764 3.433
H -1.922 3.217 0.248
H -1.714 -2.305 -1.706
H -2.415 -0.991 -0.740
C 0.533 0.355 2.581
C 2.652 -1.334 -0.745
H -1.669 1.978 2.312
O 3.721 -0.844 -1.038
O -2.120 1.530 -0.935
C -1.601 -1.711 -0.803
C -0.311 -0.945 -0.897
H 3.645 -0.397 1.466
H 1.347 -3.072 -0.882
C -1.574 2.177 0.186
H 3.036 -3.306 -1.389
C -1.630 2.073 -2.145
C 1.914 0.230 2.587
O -1.558 0.088 1.447
C 2.569 -0.298 1.481

Rotational constants (GHz): 0.662, 0.406, 0.316

COCC[Si](C)(C)[C@@]1(Cl)CCCSC[C@@H](C=O)C1, C13H25ClO2SSi

43
COCC[Si](C)(C)[C@@]1(Cl)CCCSC[C@@H](C=O)C1 C13H25ClO2SSi
C 2.078 0.651 1.055
Si 1.121 -0.433 -1.462
H 3.562 -0.326 -1.846
H -1.645 -0.728 -2.841
H 0.540 -2.072 -3.206
H -0.417 1.506 -1.171
H -0.426 -1.759 0.691
H -0.092 1.185 -2.856
H 1.659 -2.778 -2.033
C 0.786 -2.136 -2.144
H 0.030 3.412 1.735
C -0.738 -2.201 3.099
H -3.942 -0.328 -3.257
H -0.685 -2.370 4.191
C 1.482 2.052 0.932
C 2.700 0.255 -2.176
H 2.665 0.215 -3.266
O -2.652 0.988 -2.308
H -1.684 0.411 2.933
C -0.042 -0.824 1.103
Cl 2.374 -1.976 0.746
C -0.323 0.700 -1.903
H -0.050 -2.621 -1.638
O -1.341 -2.971 2.394
H 3.065 0.668 0.591
H -0.840 -0.025 4.412
C -0.695 0.227 3.358
H 1.326 2.322 -0.116
S 0.204 1.793 3.431
C -3.927 0.405 -2.444
H 2.860 1.295 -1.887
H -0.754 -0.052 0.805
C -1.666 0.012 -2.032
H -4.627 1.203 -2.669
C 0.191 2.335 1.701
C -0.029 -0.946 2.628
H -4.234 -0.095 -1.520
H -0.689 1.908 1.221
H -1.934 -0.525 -1.113
H 2.243 2.738 1.310
H 0.996 -1.042 3.000
H 2.248 0.445 2.114
C 1.302 -0.518 0.442

Rotational constants (GHz): 0.317, 0.239, 0.215

COCC[Si](C)(C)[C@@]1(Cl)CCCSC[C@H](C=O)C1, C13H25ClO2SSi

43
COCC[Si](C)(C)[C@@]1(Cl)CCCSC[C@H](C=O)C1 C13H25ClO2SSi
H -2.777 -0.597 -0.866
H 1.459 1.016 2.595
C -0.738 0.091 -3.863
H 4.292 -0.851 3.920
C -2.582 1.370 -2.759
C -1.078 1.126 -2.812
H 3.052 -2.358 0.944
H -2.161 -1.160 0.650
C -2.609 0.959 0.629
H -3.065 0.689 1.584
H -4.127 2.476 0.457
H 0.734 0.861 -1.730
H -0.464 1.819 -0.894
H -0.305 1.118 2.523
H 5.307 -1.378 2.559
Si 0.647 -0.430 0.815
H 0.332 -0.177 -3.925
H 0.685 2.005 1.358
C -0.331 0.911 -1.487
H -4.449 1.042 -0.505
H -0.623 2.043 -3.214
H 4.343 -1.290 0.377
C 2.335 -0.558 -0.013
H 3.976 -2.410 3.125
H -2.911 1.695 -3.744
C 4.293 -1.374 2.968
O 3.403 -0.697 2.110
C 0.276 -1.960 1.816
H -1.787 1.634 0.865
H -0.680 -1.871 2.334
H -3.136 0.460 -2.543
H 2.233 -1.074 -0.970
H 1.050 -2.088 2.574
C 3.347 -1.307 0.834
C -2.105 -0.327 -0.052
C -0.666 -0.274 -0.583
O -1.537 -0.372 -4.640
H 2.714 0.445 -0.222
C -3.659 1.719 -0.173
Cl -0.453 -1.813 -1.553
C 0.603 1.074 1.921
H 0.243 -2.855 1.196
S -3.083 2.667 -1.600

Rotational constants (GHz): 0.523, 0.187, 0.162